**Geometry, computed (isolated molecules, Å, at the energy minimum)**

O=C(CCCl)c1ccc(Cl)cc1, C9H8Cl2O:

20
C9H8Cl2O
O -0.33 0.08 2.25
C 0.19 -0.13 1.17
C 1.55 -0.79 1.09
C 2.09 -1.11 2.46
Cl 3.70 -1.87 2.32
C -0.50 0.25 -0.09
C 0.06 0.02 -1.35
C -0.61 0.39 -2.51
C -1.86 0.99 -2.40
Cl -2.70 1.45 -3.83
C -2.44 1.22 -1.15
C -1.76 0.85 -0.01
H 2.24 -0.12 0.56
H 1.48 -1.69 0.48
H 1.45 -1.81 2.99
H 2.20 -0.22 3.07
H 1.04 -0.44 -1.44
H -0.18 0.22 -3.48
H -3.41 1.69 -1.10
H -2.19 1.02 0.97

Rotational constants (GHz): 2.334, 0.235, 0.214

O=Cc1ccncc1Br, C6H4BrNO:

13
C6H4BrNO
O -1.14 -0.24 2.73
C -0.15 -0.47 2.08
C -0.05 -0.14 0.63
C -1.15 0.46 -0.01
C -1.06 0.77 -1.35
N 0.03 0.53 -2.10
C 1.07 -0.04 -1.50
C 1.07 -0.39 -0.15
Br 2.63 -1.19 0.55
H 0.74 -0.94 2.53
H -2.04 0.66 0.57
H -1.90 1.23 -1.86
H 1.94 -0.23 -2.11

Rotational constants (GHz): 1.572, 0.951, 0.592

CC(C)(S)CC(F)(F)F, C5H9F3S:

18
C5H9F3S
C 0.93 0.52 -1.34
C 0.44 -0.42 -0.25
C 1.24 -0.20 1.04
S 0.79 -2.10 -0.89
C -1.08 -0.34 -0.03
C -1.66 0.97 0.46
F -2.99 0.85 0.58
F -1.19 1.33 1.66
F -1.43 1.99 -0.37
H 1.98 0.32 -1.56
H 0.36 0.39 -2.26
H 0.84 1.56 -1.03
H 1.14 0.83 1.38
H 0.89 -0.85 1.84
H 2.29 -0.41 0.86
H 0.42 -2.77 0.21
H -1.58 -0.56 -0.97
H -1.39 -1.09 0.69

Rotational constants (GHz): 2.357, 0.798, 0.781

O=C(N[C@@H]1CCCCCS1)N1CCc2ccccc21, C15H20N2OS:

39
C15H20N2OS
O 0.05 1.51 -0.01
C 0.60 0.42 -0.10
N 0.17 -0.68 0.62
C -1.12 -0.63 1.25
C -1.14 -1.55 2.46
C -2.52 -1.80 3.07
C -3.42 -0.57 3.19
C -4.37 -0.36 2.00
C -3.72 0.10 0.71
S -2.45 -1.00 0.04
N 1.71 0.20 -0.87
C 2.34 -1.12 -1.04
C 3.59 -0.84 -1.89
C 3.33 0.53 -2.45
C 4.02 1.22 -3.43
C 3.62 2.52 -3.74
C 2.54 3.10 -3.08
C 1.83 2.41 -2.09
C 2.25 1.11 -1.80
H 0.48 -1.59 0.32
H -1.29 0.40 1.54
H -0.70 -2.52 2.18
H -0.47 -1.11 3.20
H -2.36 -2.23 4.06
H -3.04 -2.55 2.48
H -2.83 0.33 3.36
H -4.05 -0.69 4.08
H -5.11 0.39 2.28
H -4.91 -1.29 1.82
H -4.47 0.18 -0.08
H -3.26 1.08 0.82
H 1.65 -1.79 -1.57
H 2.58 -1.55 -0.08
H 4.49 -0.83 -1.26
H 3.73 -1.60 -2.66
H 4.86 0.77 -3.93
H 4.14 3.08 -4.51
H 2.23 4.10 -3.33
H 1.00 2.85 -1.58

Rotational constants (GHz): 0.941, 0.155, 0.143

C=C[C@@H]1C[C@H]1/C=C\c1ccc(F)cc1, C13H13F:

27
C13H13F
C 1.81 -1.15 3.10
C 0.72 -1.51 2.42
C -0.51 -0.71 2.34
C -1.84 -1.39 2.12
C -1.22 -0.62 0.99
C -1.80 0.66 0.57
C -1.45 1.38 -0.51
C -0.36 1.09 -1.45
C -0.50 1.43 -2.80
C 0.51 1.18 -3.72
C 1.68 0.60 -3.27
F 2.66 0.37 -4.16
C 1.88 0.27 -1.95
C 0.85 0.52 -1.04
H 2.69 -1.78 3.11
H 1.85 -0.22 3.65
H 0.71 -2.45 1.88
H -0.52 0.20 2.93
H -1.84 -2.46 2.06
H -2.70 -0.95 2.59
H -0.76 -1.21 0.20
H -2.61 1.04 1.18
H -2.02 2.27 -0.73
H -1.42 1.89 -3.13
H 0.40 1.44 -4.76
H 2.81 -0.17 -1.64
H 1.01 0.28 0.01

Rotational constants (GHz): 1.179, 0.363, 0.293

CC(=O)[C@@]1(C)C[C@@H](OCCC(N)=O)SC[C@H]1N, C11H20N2O3S:

37
C11H20N2O3S
C 3.33 1.09 -0.53
C 2.22 2.07 -0.78
O 2.46 3.18 -1.20
C 0.76 1.68 -0.50
C -0.03 2.01 -1.77
C 0.61 0.20 -0.14
C -0.81 -0.21 0.22
O -0.79 -1.59 0.50
C -2.09 -2.18 0.57
C -1.94 -3.67 0.79
C -1.42 -4.47 -0.39
N -0.36 -3.92 -1.05
O -1.91 -5.53 -0.71
S -1.41 0.69 1.70
C -1.13 2.36 1.07
C 0.33 2.58 0.67
N 1.27 2.41 1.78
H 4.28 1.54 -0.83
H 3.36 0.84 0.53
H 3.17 0.16 -1.08
H 0.31 1.40 -2.61
H -1.10 1.84 -1.66
H 0.13 3.06 -2.04
H 1.25 -0.07 0.70
H 0.91 -0.42 -0.99
H -1.50 -0.02 -0.60
H -2.62 -1.98 -0.37
H -2.65 -1.74 1.39
H -1.27 -3.83 1.64
H -2.90 -4.10 1.05
H 0.04 -4.43 -1.81
H 0.03 -3.05 -0.74
H -1.81 2.57 0.25
H -1.39 3.03 1.90
H 0.43 3.61 0.31
H 0.95 1.65 2.38
H 1.30 3.24 2.35

Rotational constants (GHz): 0.746, 0.216, 0.186